**Conformers, computed (gas phase, atoms numbered as in the SMILES, hydrogens last, machine-learned potential, ±0.4 kJ/mol)**

C[S@](=O)[C@H]1CC[C@H]1F:

conformer	shape	ΔE (kJ/mol)
1	C1-S2-C4-C5 -168°	0.00
2	C1-S2-C4-C5 -60°	8.22
3	C1-S2-C4-C5 -62°	8.72

C[S@](=O)[C@H]1CC[C@@H]1F:

conformer	shape	ΔE (kJ/mol)
1	C1-S2-C4-C5 68°	0.00
2	C1-S2-C4-C5 -176°	5.89
3	C1-S2-C4-C5 179°	17.57
4	C1-S2-C4-C5 -45°	20.74

C[S@](=O)[C@@H]1CC[C@H]1F:

conformer	shape	ΔE (kJ/mol)
1	C1-S2-C4-C5 167°	0.00
2	C1-S2-C4-C5 -72°	14.15
3	C1-S2-C4-C5 -83°	18.64
4	C1-S2-C4-C5 65°	19.19
5	C1-S2-C4-C5 54°	24.29

Cc1ccc([Si](C)(C)C)c(N(C)c2ncno2)c1:

conformer	shape	ΔE (kJ/mol)
1	C4-C5-Si6-C7 -4°; C5-C10-N11-C12 110°; C10-N11-C13-N14 -170°	0.00
2	C4-C5-Si6-C7 -118°; C5-C10-N11-C12 105°; C10-N11-C13-N14 -167°	0.05
3	C4-C5-Si6-C7 -120°; C5-C10-N11-C12 -107°; C10-N11-C13-N14 168°	0.08
4	C4-C5-Si6-C7 -5°; C5-C10-N11-C12 -102°; C10-N11-C13-N14 -17°	4.21

C[C@H](CCO)C(=O)O:

conformer	shape	ΔE (kJ/mol)
1	C1-C2-C3-C4 -175°; C2-C3-C4-O5 -51°; C3-C4-O5-H17 79°; C1-C2-C6-O7 -150°; C2-C6-O8-H18 177°; hydrogen bond O5-H···O7 2.18 Å	0.00
2	C1-C2-C3-C4 170°; C2-C3-C4-O5 73°; C3-C4-O5-H17 -76°; C1-C2-C6-O7 -142°; C2-C6-O8-H18 177°; hydrogen bond O5-H···O7 2.11 Å	3.35
3	C1-C2-C3-C4 172°; C2-C3-C4-O5 -178°; C3-C4-O5-H17 -67°; C1-C2-C6-O7 100°; C2-C6-O8-H18 177°	5.98
4	C1-C2-C3-C4 61°; C2-C3-C4-O5 57°; C3-C4-O5-H17 178°; C1-C2-C6-O7 16°; C2-C6-O8-H18 -178°	6.01
5	C1-C2-C3-C4 64°; C2-C3-C4-O5 57°; C3-C4-O5-H17 65°; C1-C2-C6-O7 16°; C2-C6-O8-H18 -178°	6.38

FC(F)(F)OCC[C@H](Br)C1CC1:

conformer	shape	ΔE (kJ/mol)
1	F1-C2-O5-C6 -60°; C2-O5-C6-C7 -179°; O5-C6-C7-C8 -61°; C6-C7-C8-Br9 -65°; C7-C8-C10-C11 -158°	0.00
2	F1-C2-O5-C6 61°; C2-O5-C6-C7 -178°; O5-C6-C7-C8 77°; C6-C7-C8-Br9 66°; C7-C8-C10-C11 -84°	7.15
3	F1-C2-O5-C6 60°; C2-O5-C6-C7 -178°; O5-C6-C7-C8 -180°; C6-C7-C8-Br9 67°; C7-C8-C10-C11 -151°	7.82
4	F1-C2-O5-C6 -62°; C2-O5-C6-C7 -103°; O5-C6-C7-C8 -169°; C6-C7-C8-Br9 -62°; C7-C8-C10-C11 -157°	7.87
5	F1-C2-O5-C6 61°; C2-O5-C6-C7 -178°; O5-C6-C7-C8 57°; C6-C7-C8-Br9 180°; C7-C8-C10-C11 76°	9.78